**Tautomeric equilibria (computed, gas phase, 298.15 K, machine-learned potential, ±2 kJ/mol)**

| tautomer A | tautomer B | ΔH (A to B) (kJ/mol) | ΔG (A to B) (kJ/mol) |
| --- | --- | --- | --- |
| Cc1cccc(C(O)=CBr)c1 | Cc1cccc(C(=O)CBr)c1 | -31.8 | -32.2 |
| Cc1cccc(C(O)=CC#N)c1 | Cc1cccc(C(=O)CC#N)c1 | -12.8 | -13.8 |
| Cc1cccc(C(O)=CC(C)(C)C)c1 | Cc1cccc(C(=O)CC(C)(C)C)c1 | -51.1 | -50.0 |
| Cc1cccc(C(O)=CC2CC2)c1 | Cc1cccc(C(=O)CC2CC2)c1 | -37.6 | -38.6 |
| Cc1cccc(C(O)=CCN)c1 | Cc1cccc(C(=O)CCN)c1 | -55.5 | -52.8 |
| Cc1cccc(C(O)=CCO)c1 | Cc1cccc(C(=O)CCO)c1 | -45.1 | -45.4 |
| Cc1cccc(C(O)=CCl)c1 | Cc1cccc(C(=O)CCl)c1 | -26.8 | -27.5 |
| Cc1cccc(C(O)=CF)c1 | Cc1cccc(C(=O)CF)c1 | -34.5 | -35.9 |